# Computed bond dissociation enthalpies of CC#C[SiH2]CC=O (gas phase, 298.15 K, ±1.8 kJ/mol)

{"bond": "C-C", "radicals_formed": "methyl radical, [CH3] + [C]#C[SiH2]CC=O", "bond_dissociation_enthalpy_kj_per_mol": 526}
{"bond": "C-Si", "radicals_formed": "[C]#CC + O=CC[SiH2]", "bond_dissociation_enthalpy_kj_per_mol": 543}
{"bond": "C-Si", "radicals_formed": "CC#C[SiH2] + [CH2]C=O", "bond_dissociation_enthalpy_kj_per_mol": 341}
{"bond": "C-C", "radicals_formed": "[CH2][SiH2]C#CC + formyl radical, [CH]=O", "bond_dissociation_enthalpy_kj_per_mol": 348}
{"bond": "C-H", "radicals_formed": "[CH2]C#C[SiH2]CC=O + hydrogen atom, [H]", "bond_dissociation_enthalpy_kj_per_mol": 380}
{"bond": "Si-H", "radicals_formed": "CC#C[SiH]CC=O + hydrogen atom, [H]", "bond_dissociation_enthalpy_kj_per_mol": 382}
{"bond": "C-H", "radicals_formed": "CC#C[SiH2][CH]C=O + hydrogen atom, [H]", "bond_dissociation_enthalpy_kj_per_mol": 393}
{"bond": "C-H", "radicals_formed": "CC#C[SiH2]C[C]=O + hydrogen atom, [H]", "bond_dissociation_enthalpy_kj_per_mol": 372}